Bond lengths and angles (calculated, gas phase, atoms numbered as in the SMILES, hydrogens last)

O=C(Nc1nnc[nH]1)[C@@H]1CCCNC1:

{"bond": "O1=C2", "length_angstrom": 1.222}
{"bond": "C2-N3", "length_angstrom": 1.366}
{"bond": "N3-C4", "length_angstrom": 1.384}
{"bond": "C4:N5", "length_angstrom": 1.304}
{"bond": "N5:N6", "length_angstrom": 1.387}
{"bond": "N6:C7", "length_angstrom": 1.303}
{"bond": "C7:N8", "length_angstrom": 1.366}
{"bond": "C2-C9", "length_angstrom": 1.508}
{"bond": "C9-C10", "length_angstrom": 1.531}
{"bond": "C10-C11", "length_angstrom": 1.525}
{"bond": "C11-C12", "length_angstrom": 1.520}
{"bond": "C12-N13", "length_angstrom": 1.459}
{"bond": "N13-C14", "length_angstrom": 1.455}
{"bond": "N8:C4", "length_angstrom": 1.352}
{"bond": "C14-C9", "length_angstrom": 1.530}

{"angle": "O1-C2-N3", "value_degrees": 122.0}
{"angle": "O1-C2-C9", "value_degrees": 122.5}
{"angle": "N3-C2-C9", "value_degrees": 115.5}
{"angle": "C2-N3-C4", "value_degrees": 124.6}
{"angle": "N3-C4-N5", "value_degrees": 124.0}
{"angle": "N3-C4-N8", "value_degrees": 124.0}
{"angle": "N5-C4-N8", "value_degrees": 112.0}
{"angle": "C4-N5-N6", "value_degrees": 106.2}
{"angle": "N5-N6-C7", "value_degrees": 107.3}
{"angle": "N6-C7-N8", "value_degrees": 110.8}
{"angle": "C7-N8-C4", "value_degrees": 103.7}
{"angle": "C2-C9-C10", "value_degrees": 110.2}
{"angle": "C2-C9-C14", "value_degrees": 109.5}
{"angle": "C10-C9-C14", "value_degrees": 109.6}

O=C(Nc1nnc[nH]1)[C@H]1NC[C@H](C(F)F)CN1:

{"bond": "O1=C2", "length_angstrom": 1.222}
{"bond": "C2-N3", "length_angstrom": 1.354}
{"bond": "N3-C4", "length_angstrom": 1.384}
{"bond": "C4:N5", "length_angstrom": 1.303}
{"bond": "N5:N6", "length_angstrom": 1.387}
{"bond": "N6:C7", "length_angstrom": 1.304}
{"bond": "C7:N8", "length_angstrom": 1.365}
{"bond": "C2-C9", "length_angstrom": 1.520}
{"bond": "C9-N10", "length_angstrom": 1.450}
{"bond": "N10-C11", "length_angstrom": 1.465}
{"bond": "C11-C12", "length_angstrom": 1.533}
{"bond": "C12-C13", "length_angstrom": 1.505}
{"bond": "C13-F14", "length_angstrom": 1.360}
{"bond": "C13-F15", "length_angstrom": 1.360}
{"bond": "C12-C16", "length_angstrom": 1.527}
{"bond": "C16-N17", "length_angstrom": 1.456}
{"bond": "N8:C4", "length_angstrom": 1.353}
{"bond": "N17-C9", "length_angstrom": 1.445}

{"angle": "O1-C2-N3", "value_degrees": 124.3}
{"angle": "O1-C2-C9", "value_degrees": 121.4}
{"angle": "N3-C2-C9", "value_degrees": 114.2}
{"angle": "C2-N3-C4", "value_degrees": 124.4}
{"angle": "N3-C4-N5", "value_degrees": 124.4}
{"angle": "N3-C4-N8", "value_degrees": 123.7}
{"angle": "N5-C4-N8", "value_degrees": 112.0}
{"angle": "C4-N5-N6", "value_degrees": 106.2}
{"angle": "N5-N6-C7", "value_degrees": 107.3}
{"angle": "N6-C7-N8", "value_degrees": 110.8}
{"angle": "C7-N8-C4", "value_degrees": 103.7}
{"angle": "C2-C9-N10", "value_degrees": 112.2}
{"angle": "C2-C9-N17", "value_degrees": 109.2}
{"angle": "N10-C9-N17", "value_degrees": 111.4}

O=C(Nc1nnc[nH]1)N[C@@H]1CCC[C@@H]2CNCC[C@H]21:

{"bond": "O1=C2", "length_angstrom": 1.224}
{"bond": "C2-N3", "length_angstrom": 1.379}
{"bond": "N3-C4", "length_angstrom": 1.381}
{"bond": "C4:N5", "length_angstrom": 1.305}
{"bond": "N5:N6", "length_angstrom": 1.389}
{"bond": "N6:C7", "length_angstrom": 1.302}
{"bond": "C7:N8", "length_angstrom": 1.367}
{"bond": "C2-N9", "length_angstrom": 1.356}
{"bond": "N9-C10", "length_angstrom": 1.454}
{"bond": "C10-C11", "length_angstrom": 1.524}
{"bond": "C11-C12", "length_angstrom": 1.524}
{"bond": "C12-C13", "length_angstrom": 1.524}
{"bond": "C13-C14", "length_angstrom": 1.523}
{"bond": "C14-C15", "length_angstrom": 1.528}
{"bond": "C15-N16", "length_angstrom": 1.456}
{"bond": "N16-C17", "length_angstrom": 1.459}
{"bond": "C17-C18", "length_angstrom": 1.526}
{"bond": "C18-C19", "length_angstrom": 1.525}
{"bond": "N8:C4", "length_angstrom": 1.351}
{"bond": "C19-C10", "length_angstrom": 1.530}
{"bond": "C19-C14", "length_angstrom": 1.531}

{"angle": "O1-C2-N3", "value_degrees": 121.9}
{"angle": "O1-C2-N9", "value_degrees": 123.7}
{"angle": "N3-C2-N9", "value_degrees": 114.4}
{"angle": "C2-N3-C4", "value_degrees": 124.0}
{"angle": "N3-C4-N5", "value_degrees": 123.7}
{"angle": "N3-C4-N8", "value_degrees": 124.4}
{"angle": "N5-C4-N8", "value_degrees": 111.9}
{"angle": "C4-N5-N6", "value_degrees": 106.2}
{"angle": "N5-N6-C7", "value_degrees": 107.3}
{"angle": "N6-C7-N8", "value_degrees": 110.8}
{"angle": "C7-N8-C4", "value_degrees": 103.8}
{"angle": "C2-N9-C10", "value_degrees": 122.4}
{"angle": "N9-C10-C11", "value_degrees": 109.4}
{"angle": "N9-C10-C19", "value_degrees": 112.2}

O=C(Nc1nnc[nH]1)N[C@@H]1CCC[C@H]2CNCC[C@H]21:

{"bond": "O1=C2", "length_angstrom": 1.224}
{"bond": "C2-N3", "length_angstrom": 1.380}
{"bond": "N3-C4", "length_angstrom": 1.381}
{"bond": "C4:N5", "length_angstrom": 1.305}
{"bond": "N5:N6", "length_angstrom": 1.389}
{"bond": "N6:C7", "length_angstrom": 1.302}
{"bond": "C7:N8", "length_angstrom": 1.367}
{"bond": "C2-N9", "length_angstrom": 1.357}
{"bond": "N9-C10", "length_angstrom": 1.461}
{"bond": "C10-C11", "length_angstrom": 1.530}
{"bond": "C11-C12", "length_angstrom": 1.524}
{"bond": "C12-C13", "length_angstrom": 1.525}
{"bond": "C13-C14", "length_angstrom": 1.528}
{"bond": "C14-C15", "length_angstrom": 1.526}
{"bond": "C15-N16", "length_angstrom": 1.456}
{"bond": "N16-C17", "length_angstrom": 1.457}
{"bond": "C17-C18", "length_angstrom": 1.520}
{"bond": "C18-C19", "length_angstrom": 1.530}
{"bond": "N8:C4", "length_angstrom": 1.352}
{"bond": "C19-C10", "length_angstrom": 1.530}
{"bond": "C19-C14", "length_angstrom": 1.539}

{"angle": "O1-C2-N3", "value_degrees": 122.1}
{"angle": "O1-C2-N9", "value_degrees": 123.3}
{"angle": "N3-C2-N9", "value_degrees": 114.6}
{"angle": "C2-N3-C4", "value_degrees": 123.8}
{"angle": "N3-C4-N5", "value_degrees": 123.8}
{"angle": "N3-C4-N8", "value_degrees": 124.3}
{"angle": "N5-C4-N8", "value_degrees": 111.9}
{"angle": "C4-N5-N6", "value_degrees": 106.2}
{"angle": "N5-N6-C7", "value_degrees": 107.3}
{"angle": "N6-C7-N8", "value_degrees": 110.8}
{"angle": "C7-N8-C4", "value_degrees": 103.8}
{"angle": "C2-N9-C10", "value_degrees": 120.4}
{"angle": "N9-C10-C11", "value_degrees": 111.3}
{"angle": "N9-C10-C19", "value_degrees": 109.0}

O=C(Nc1nnc[nH]1)N[C@@H]1Cc2nc[nH]c2CCCN1:

{"bond": "O1=C2", "length_angstrom": 1.224}
{"bond": "C2-N3", "length_angstrom": 1.366}
{"bond": "N3-C4", "length_angstrom": 1.380}
{"bond": "C4:N5", "length_angstrom": 1.306}
{"bond": "N5:N6", "length_angstrom": 1.389}
{"bond": "N6:C7", "length_angstrom": 1.303}
{"bond": "C7:N8", "length_angstrom": 1.366}
{"bond": "C2-N9", "length_angstrom": 1.376}
{"bond": "N9-C10", "length_angstrom": 1.454}
{"bond": "C10-C11", "length_angstrom": 1.534}
{"bond": "C11-C12", "length_angstrom": 1.491}
{"bond": "C12:N13", "length_angstrom": 1.383}
{"bond": "N13:C14", "length_angstrom": 1.308}
{"bond": "C14:N15", "length_angstrom": 1.359}
{"bond": "N15:C16", "length_angstrom": 1.378}
{"bond": "C16-C17", "length_angstrom": 1.496}
{"bond": "C17-C18", "length_angstrom": 1.527}
{"bond": "C18-C19", "length_angstrom": 1.535}
{"bond": "C19-N20", "length_angstrom": 1.460}
{"bond": "N8:C4", "length_angstrom": 1.353}
{"bond": "N20-C10", "length_angstrom": 1.456}
{"bond": "C16:C12", "length_angstrom": 1.375}

{"angle": "O1-C2-N3", "value_degrees": 123.9}
{"angle": "O1-C2-N9", "value_degrees": 121.9}
{"angle": "N3-C2-N9", "value_degrees": 114.2}
{"angle": "C2-N3-C4", "value_degrees": 123.4}
{"angle": "N3-C4-N5", "value_degrees": 124.2}
{"angle": "N3-C4-N8", "value_degrees": 124.1}
{"angle": "N5-C4-N8", "value_degrees": 111.8}
{"angle": "C4-N5-N6", "value_degrees": 106.2}
{"angle": "N5-N6-C7", "value_degrees": 107.3}
{"angle": "N6-C7-N8", "value_degrees": 110.8}
{"angle": "C7-N8-C4", "value_degrees": 103.9}
{"angle": "C2-N9-C10", "value_degrees": 124.1}
{"angle": "N9-C10-C11", "value_degrees": 107.7}
{"angle": "N9-C10-N20", "value_degrees": 109.6}

O=C(Nc1nnc[nH]1)c1cccc2cnccc12:

{"bond": "O1=C2", "length_angstrom": 1.222}
{"bond": "C2-N3", "length_angstrom": 1.366}
{"bond": "N3-C4", "length_angstrom": 1.384}
{"bond": "C4:N5", "length_angstrom": 1.304}
{"bond": "N5:N6", "length_angstrom": 1.386}
{"bond": "N6:C7", "length_angstrom": 1.303}
{"bond": "C7:N8", "length_angstrom": 1.366}
{"bond": "C2-C9", "length_angstrom": 1.491}
{"bond": "C9:C10", "length_angstrom": 1.378}
{"bond": "C10:C11", "length_angstrom": 1.410}
{"bond": "C11:C12", "length_angstrom": 1.369}
{"bond": "C12:C13", "length_angstrom": 1.414}
{"bond": "C13:C14", "length_angstrom": 1.419}
{"bond": "C14:N15", "length_angstrom": 1.310}
{"bond": "N15:C16", "length_angstrom": 1.360}
{"bond": "C16:C17", "length_angstrom": 1.370}
{"bond": "C17:C18", "length_angstrom": 1.416}
{"bond": "N8:C4", "length_angstrom": 1.352}
{"bond": "C18:C9", "length_angstrom": 1.427}
{"bond": "C18:C13", "length_angstrom": 1.415}

{"angle": "O1-C2-N3", "value_degrees": 122.0}
{"angle": "O1-C2-C9", "value_degrees": 123.5}
{"angle": "N3-C2-C9", "value_degrees": 114.5}
{"angle": "C2-N3-C4", "value_degrees": 124.6}
{"angle": "N3-C4-N5", "value_degrees": 123.6}
{"angle": "N3-C4-N8", "value_degrees": 124.4}
{"angle": "N5-C4-N8", "value_degrees": 112.0}
{"angle": "C4-N5-N6", "value_degrees": 106.2}
{"angle": "N5-N6-C7", "value_degrees": 107.3}
{"angle": "N6-C7-N8", "value_degrees": 110.8}
{"angle": "C7-N8-C4", "value_degrees": 103.7}
{"angle": "C2-C9-C10", "value_degrees": 119.6}
{"angle": "C2-C9-C18", "value_degrees": 120.6}
{"angle": "C10-C9-C18", "value_degrees": 119.8}